Distorted molecules, calculated forces (meV/Å, ±9) and positions (Å). Atoms in the order of the SMILES, hydrogens last

C[S@](=O)[C@@H]1C=CCC[C@@H]1Cl

Energy above the relaxed shape: 1693 meV

21
forces, positions
C -1046 -616 -7670 1.210 1.013 -2.374
S -393 -107 1253 -0.221 0.039 -2.225
O 439 -50 -77 -1.404 0.843 -2.616
C -876 -509 509 -0.053 0.305 -0.424
C 13 -56 -1 1.123 -0.401 0.180
C -65 17 15 1.077 -0.963 1.389
C -3 -19 -33 -0.139 -0.952 2.266
C -52 -6 28 -1.204 0.016 1.760
C 81 15 251 -1.366 -0.069 0.253
Cl 16 9 -25 -1.870 -1.735 -0.201
H -181 2400 1202 1.093 2.028 -2.309
H 25 -41 3493 1.209 1.039 -3.788
H 2092 -972 991 2.128 0.556 -2.345
H -55 -63 -23 0.048 1.394 -0.339
H -19 -8 40 2.043 -0.442 -0.389
H 23 -13 4 1.957 -1.467 1.765
H 3 7 19 0.146 -0.689 3.285
H 7 12 2 -0.547 -1.964 2.312
H -5 -2 -5 -0.911 1.043 1.995
H -6 0 29 -2.160 -0.175 2.245
H 0 0 -3 -2.159 0.575 -0.115

CO[C@](N)(C#N)Cc1ccncc1

Energy above the relaxed shape: 970 meV

24
forces, positions
C -2678 900 1746 1.204 2.689 -0.426
O -102 692 72 1.066 1.285 -0.565
C -38 -79 252 1.157 0.549 0.640
N 57 -113 -64 0.200 0.878 1.658
C -42 -9 -27 2.512 0.749 1.222
N 32 10 12 3.577 0.918 1.640
C -6 15 0 1.010 -0.924 0.231
C 0 8 0 -0.377 -1.240 -0.252
C -13 -2 -14 -1.333 -1.778 0.604
C 10 -1 -5 -2.611 -2.037 0.118
N 13 1 18 -2.988 -1.800 -1.139
C 10 13 -20 -2.064 -1.285 -1.955
C -39 -22 30 -0.763 -0.989 -1.567
H -285 89 141 1.171 3.097 -1.431
H -220 81 249 2.159 2.948 0.037
H 3274 -1612 -2347 0.142 3.247 0.333
H -4 10 7 -0.740 0.790 1.294
H -4 17 -22 0.335 1.806 2.029
H 3 6 -3 1.254 -1.534 1.099
H 16 -6 -13 1.740 -1.120 -0.551
H 1 0 5 -1.088 -1.997 1.634
H 1 1 0 -3.365 -2.457 0.770
H 1 -3 7 -2.381 -1.100 -2.974
H 12 8 -23 -0.065 -0.566 -2.272

C#CC[C@H](/C=C\P(C)C)OC=C

Energy above the relaxed shape: 353 meV

27
forces, positions
C -249 1498 996 -2.065 0.379 2.373
C 116 -719 -587 -1.821 -0.511 1.602
C 980 680 877 -1.515 -1.632 0.687
C 785 -1056 1766 -0.321 -1.308 -0.258
C -1447 -1037 -1351 -0.644 -0.324 -1.273
C 251 1210 -110 -0.241 0.927 -1.323
P -314 -647 962 0.906 1.740 -0.174
C -260 -1181 -2767 -0.177 3.127 0.436
C -1019 1261 -799 1.956 2.602 -1.364
O 322 488 680 0.014 -2.542 -0.936
C -302 984 357 0.806 -3.418 -0.241
C -110 -426 -358 1.312 -3.333 0.997
H 227 -1182 -825 -2.262 1.236 3.038
H 25 253 -301 -1.272 -2.515 1.298
H -805 -191 -570 -2.366 -1.871 0.098
H -533 -490 -458 0.537 -0.934 0.357
H 512 520 460 -1.343 -0.731 -2.041
H -7 117 -177 -0.634 1.541 -2.125
H 263 192 436 -0.609 3.614 -0.456
H 860 1368 1080 0.435 3.759 0.986
H -572 -437 799 -0.993 2.737 0.987
H 417 -337 -54 2.563 1.914 -1.920
H 464 -351 540 1.337 3.170 -2.109
H 229 -45 -59 2.563 3.325 -0.824
H 335 -961 -473 0.996 -4.233 -0.879
H -40 331 91 1.110 -2.545 1.692
H -126 160 -154 1.932 -4.152 1.348